## Conformers of C1CC[C@@H]2CCO[C@H]3CCCN[C@]23CC1, calculated (isolated molecules, atoms numbered as in the SMILES, hydrogens last, ±0.1 kcal/mol)

conformer  shape                    energy above the lowest (kcal/mol)
1          differs in other angles  0.00
2          differs in other angles  1.54
3          differs in other angles  5.29